**Bond strengths of CC(=O)Oc1ccc(C(C)(C)C)s1 (calculated, isolated molecules, 298.15 K, ±2 kJ/mol)**

bond  radicals formed                                     bond dissociation enthalpy (kJ/mol)
C-C   [CH3] (methyl radical) + CC(C)(C)c1ccc(O[C]=O)s1    390.7
C-O   C[C]=O (acetyl radical) + CC(C)(C)c1ccc([O])s1      245.3
C-O   CC([O])=O + CC(C)(C)c1cc[c]s1                       417.2
C-C   CC(=O)Oc1cc[c]s1 + C[C](C)C (tert-butyl radical)    439.8
C-C   C[C](C)c1ccc(OC(C)=O)s1 + [CH3] (methyl radical)    305.0
C-H   [CH2]C(=O)Oc1ccc(C(C)(C)C)s1 + [H] (hydrogen atom)  411.1
C-H   CC(=O)Oc1[c]cc(C(C)(C)C)s1 + [H] (hydrogen atom)    486.4
C-H   CC(=O)Oc1c[c]c(C(C)(C)C)s1 + [H] (hydrogen atom)    479.4
C-H   [CH2]C(C)(C)c1ccc(OC(C)=O)s1 + [H] (hydrogen atom)  429.2